Enthalpies of isomers (computed, gas phase, 298.15 K)

**C11H16NO2P (±0.2 kcal/mol)**

| isomer | enthalpy above the lowest of these (kcal/mol) |
| --- | --- |
| COc1ccc(/C(CP(C)C)=N/O)cc1 | 0.0 |
| COc1ccc(/C(CP(C)C)=N\O)cc1 | 2.9 |

**C4H11ClO2Si (±0.4 kcal/mol)**

| isomer | enthalpy above the lowest of these (kcal/mol) |
| --- | --- |
| O[C@@H](C[SiH3])[C@@H](O)CCl | 0.0 |
| COC(Cl)(C[SiH3])OC | 12.3 |
| CO[C@@](O)([SiH3])CCCl | 14.1 |

**C11H19BFN5O3S (±0.9 kcal/mol)**

| isomer | enthalpy above the lowest of these (kcal/mol) |
| --- | --- |
| CCn1nnc(NC(=O)N[C@@H]2CSC[C@H](B(O)OC)C2)c1F | 0.0 |
| OCC[C@@]1(B(O)O)CN[C@H]2C[C@@](F)(CSc3nn[nH]n3)C[C@H]21 | 12.7 |

**C6H10O2S (±0.19 kcal/mol)**

| isomer | enthalpy above the lowest of these (kcal/mol) |
| --- | --- |
| CSCC(=O)/C=C/CO | 0.0 |
| CSCC(=O)/C=C\CO | 0.6 |

**C8H12F2S (±0.2 kcal/mol)**

| isomer | enthalpy above the lowest of these (kcal/mol) |
| --- | --- |
| CS[C@@H]1C=CCC[C@H]1C(F)F | 0.0 |
| CS[C@@H]1C=CCC[C@@H]1C(F)F | 0.5 |

**C12H18FN5O (±0.3 kcal/mol)**

| isomer | enthalpy above the lowest of these (kcal/mol) |
| --- | --- |
| C=C/C(=N/[C@@]1(F)C[C@@H](OCC)CCN1)c1nc[nH]n1 | 0.0 |
| C=C/C(=N/[C@@]1(F)C[C@H](OCC)CCN1)c1nc[nH]n1 | 1.1 |
| C=C/C(=N\[C@@]1(F)C[C@@H](OCC)CCN1)c1nc[nH]n1 | 2.3 |
| C=C/C(=N\[C@@]1(F)C[C@H](OCC)CCN1)c1nc[nH]n1 | 8.8 |

**C9H10N2O (±0.2 kcal/mol)**

| isomer | enthalpy above the lowest of these (kcal/mol) |
| --- | --- |
| c1cnc2c(c1)N[C@@H]1CCO[C@H]21 | 0.0 |
| c1cnc2c(c1)N[C@@H]1CCO[C@@H]21 | 21.7 |

**C11H13NOS (±0.2 kcal/mol)**

| isomer | enthalpy above the lowest of these (kcal/mol) |
| --- | --- |
| CS/C=C/C(=O)Cc1ccc(N)cc1 | 0.0 |
| CS/C=C\C(=O)Cc1ccc(N)cc1 | 3.1 |